# Electron affinities of radicals (calculated, isolated molecules, 298.15 K, ±0.03 eV)

| radical | anion | electron affinity (eV) |
| --- | --- | --- |
| C=CCCC([NH])(N)C#N | C=CCCC([NH-])(N)C#N | 2.011 |
| CS(=O)(=O)[CH]Cc1cccc(-c2ccccc2)c1 | CS(=O)(=O)[CH-]Cc1cccc(-c2ccccc2)c1 | 2.173 |
| [CH2]S(=O)(=O)CCc1cccc(-c2ccccc2)c1 | [CH2-]S(=O)(=O)CCc1cccc(-c2ccccc2)c1 | 2.315 |
| [CH2]S(=O)(=O)N1CCC(Cl)CC1 | [CH2-]S(=O)(=O)N1CCC(Cl)CC1 | 2.415 |